Computed isomers of C17H23NS (gas phase, 298.15 K, ±0.3 kcal/mol):

isomer: relative enthalpy (kcal/mol)
- C[C@H]1CCc2cn(C#C[C@@H]3CCCCCS3)cc2C1: 1.1
- C[C@H]1CCc2cn(C#C[C@H]3CCCCCS3)cc2C1: 0.0